## Calculated bonds broken and formed (gas phase, 298.15 K, bond dissociation enthalpies in kcal/mol, ±0.6 kcal/mol)

O=C1CC(c2ccc(Cl)cc2)N1 + Cl (hydrogen chloride) → O=C1CC(Cl)(c2ccc(Cl)cc2)N1 + [H][H] (hydrogen)
Broken: C-H in O=C1CC(c2ccc(Cl)cc2)N1 85.7, Cl-H in Cl (hydrogen chloride) 103.0
Formed: C-Cl in O=C1CC(Cl)(c2ccc(Cl)cc2)N1 70.8, H-H in [H][H] (hydrogen) 104.1
ΔH = 188.7 - 174.9 = 13.8 kcal/mol